## Reaction thermochemistry (calculated, isolated molecules, 298.15 K, ±0.03 eV)

reaction                                                                               heat of reaction (eV)
CCNC(=O)C(N)C=O + ClCl (chlorine) -> NC(C=O)C(=O)NCCCl + Cl (hydrogen chloride)        -1.243
CCNC(=O)C(N)C=O + [H][H] (hydrogen) -> CCNC(=O)C(N)CO                                  -0.807
CCNC(=O)C(N)C=O + C (methane) -> CCNC(C)=O + NCC=O                                     0.343
CCNC(=O)C(N)C=O + ClCl (chlorine) -> CC(Cl)NC(=O)C(N)C=O + Cl (hydrogen chloride)      -1.365
CCNC(=O)C(N)C=O + O (water) -> CCN (ethylamine) + NC(C=O)C(=O)O                        0.424
CCNC(=O)C(N)C=O + C#N (hydrogen cyanide) -> CCNC(=O)C(N)C(O)C#N                        -0.658
CCNC(=O)C(N)C=O + OO (hydrogen peroxide) -> CCNC(=O)C(N)C(=O)O + O (water)             -3.896
CCNC(=O)C(N)C=O + CO (methanol) -> CCNC(=O)C(N)C(O)OC                                  -0.526
CCNC(=O)C(N)CC + O (water) -> CCC(N)C(=O)O + CCN (ethylamine)                          0.363
CCNC(=O)C(N)CC + C (methane) -> CC (ethane) + CCNC(=O)C(C)N                            0.100
CCNC(=O)C(N)CC + ClCl (chlorine) -> CCNC(=O)C(N)(Cl)CC + Cl (hydrogen chloride)        -1.374
CCNC(=O)C(N)CC + C (methane) -> CCCN + CCNC(C)=O                                       0.310
CCNC(=O)C(N)CC + ClCl (chlorine) -> CCNC(=O)C(N)CCCl + Cl (hydrogen chloride)          -1.254
CCNC(=O)C(N)CN + ClCl (chlorine) -> CCNC(=O)C(N)C(N)Cl + Cl (hydrogen chloride)        -1.491
CCNC(=O)C(N)CN + ClCl (chlorine) -> NCC(N)C(=O)NCCCl + Cl (hydrogen chloride)          -1.281
CCNC(=O)C(N)CN + C (methane) -> CC(N)CN + CCNC=O                                       0.490
CCNC(=O)C(N)CN + O (water) -> CCN (ethylamine) + NCC(N)C(=O)O                          0.350
CCNC(=O)C(N)CO + O (water) -> CCN (ethylamine) + NC(CO)C(=O)O                          0.407
CCNC(=O)C(N)CO + ClCl (chlorine) -> CC(Cl)NC(=O)C(N)CO + Cl (hydrogen chloride)        -1.369
CCNC(=O)C(N)CO + C (methane) -> CCNC(=O)CN + CCO (ethanol)                             0.366
CCNC(=O)C(N)CO + C (methane) -> CC(N)CO + CCNC=O                                       0.466
CCNC(=O)C(N)CO -> CCNC(=O)C(N)C=O + [H][H] (hydrogen)                                  0.807
CCNC(=O)C(N)CO + ClCl (chlorine) -> CCNC(=O)C(N)(Cl)CO + Cl (hydrogen chloride)        -1.454
CCNC(=O)C(N)CO -> C=C(N)C(=O)NCC + O (water)                                           0.256
CCNC(=O)C(N)O + ClCl (chlorine) -> CC(Cl)NC(=O)C(N)O + Cl (hydrogen chloride)          -1.359
CCNC(=O)C(N)O + ClCl (chlorine) -> CCNC(=O)C(N)(O)Cl + Cl (hydrogen chloride)          -1.395
CCNC(=O)C(N)O -> CCNC(=O)C(N)=O + [H][H] (hydrogen)                                    0.072
CCNC(=O)C(N)O + C (methane) -> CC (ethane) + CNC(=O)C(N)O                              0.202
CCNC(=O)C(N)O + O (water) -> CCN (ethylamine) + NC(O)C(=O)O                            0.478
CCNC(=O)C(N)O + C (methane) -> CCNC(C)=O + NCO                                         0.420
CCNC(=O)C(N)OC + ClCl (chlorine) -> CCNC(=O)C(N)(Cl)OC + Cl (hydrogen chloride)        -1.410
CCNC(=O)C(N)OC + C (methane) -> CCNC=O + COC(C)N                                       0.334
CCNC(=O)C(N)OC + O (water) -> CCN (ethylamine) + COC(N)C(=O)O                          0.446
CCNC(=O)C(N)OC + ClCl (chlorine) -> CCNC(=O)C(N)OCCl + Cl (hydrogen chloride)          -1.400
CCNC(=O)C(N)OC + C (methane) -> CC (ethane) + CNC(=O)C(N)OC                            0.201
CCNC(=O)C(N)SC + OO (hydrogen peroxide) -> CCNC(=O)C(N)S(C)=O + O (water)              -2.415
CCNC(=O)C(N)SC + C (methane) -> CCNC=O + CSC(C)N                                       0.388
CCNC(=O)C(N)SC + ClCl (chlorine) -> CSC(N)C(=O)NCCCl + Cl (hydrogen chloride)          -1.295
CCNC(=O)C(N)SC + ClCl (chlorine) -> CCNC(=O)C(N)(Cl)SC + Cl (hydrogen chloride)        -1.275
CCNC(=O)C(N)SC + O (water) -> CCN (ethylamine) + CSC(N)C(=O)O                          0.387
CCNC(=O)C(N)SC + C (methane) -> CCNC(C)=O + CSCN                                       0.264
CNC(=O)C(N)B(O)O + C (methane) -> CC(N)B(O)O + CNC=O                                   0.709
CNC(=O)C(N)B(O)O + O (water) -> CN (methylamine) + NC(B(O)O)C(=O)O                     0.397
CNC(=O)C(N)B(O)O + ClCl (chlorine) -> NC(B(O)O)C(=O)NCCl + Cl (hydrogen chloride)      -1.148
CNC(=O)C(N)B(O)O + C (methane) -> CNC(C)=O (N-methylacetamide) + NCB(O)O               0.506
CNC(=O)C(N)C(=O)O + ClCl (chlorine) -> NC(C(=O)O)C(=O)NCCl + Cl (hydrogen chloride)    -1.220
CNC(=O)C(N)C(=O)O + CN (methylamine) -> CNC(=O)C(N)C(=O)NC + O (water)                 -0.391
CNC(=O)C(N)C(=O)O + C (methane) -> CNC(C)=O (N-methylacetamide) + NCC(=O)O (glycine)   0.398
CNC(=O)C(N)C(=O)O + CO (methanol) -> CNC(=O)C(N)C(=O)OC + O (water)                    -0.020
CNC(=O)C(N)C(=O)O + O (water) -> CN (methylamine) + NC(C(=O)O)C(=O)O                   0.495
CNC(=O)C(N)C(=O)O -> CNC(=O)CN + O=C=O (carbon dioxide)                                -0.081
CNC(=O)C(N)C(=O)O + C (methane) -> CC(N)C(=O)O (alanine) + CNC=O                       0.557
CNC(=O)C(N)C(=O)O + ClCl (chlorine) -> CNC(=O)C(N)(Cl)C(=O)O + Cl (hydrogen chloride)  -1.109
CNC(=O)C(N)C(C)C + ClCl (chlorine) -> CNC(=O)C(N)(Cl)C(C)C + Cl (hydrogen chloride)    -1.321
CNC(=O)C(N)C(C)C + ClCl (chlorine) -> CC(C)C(N)C(=O)NCCl + Cl (hydrogen chloride)      -1.308
CNC(=O)C(N)C(C)C + C (methane) -> CC (ethane) + CCC(N)C(=O)NC                          0.190
CNC(=O)C(N)C(C)C + O (water) -> CC(C)C(N)C(=O)O + CN (methylamine)                     0.372
CNC(=O)C(N)C(F)F + ClCl (chlorine) -> NC(C(=O)NCCl)C(F)F + Cl (hydrogen chloride)      -1.264
CNC(=O)C(N)C(F)F + C (methane) -> CNC(C)=O (N-methylacetamide) + NCC(F)F               0.282
CNC(=O)C(N)C(F)F + ClCl (chlorine) -> CNC(=O)C(N)(Cl)C(F)F + Cl (hydrogen chloride)    -1.212
CNC(=O)C(N)C(F)F + C (methane) -> CC(N)C(F)F + CNC=O                                   0.408
CNC(=O)C(N)C(F)F + O (water) -> CN (methylamine) + NC(C(=O)O)C(F)F                     0.445
CNC(=O)C(N)C(N)=O + C (methane) -> CNC(C)=O (N-methylacetamide) + NCC(N)=O             0.447
CNC(=O)C(N)C(N)=O + C (methane) -> CC(N)C(N)=O + CNC=O                                 0.578
CNC(=O)C(N)C(N)=O + O (water) -> CNC(=O)C(N)C(=O)O + N (ammonia)                       0.137
CNC(=O)C(N)C(N)=O + ClCl (chlorine) -> NC(=O)C(N)C(=O)NCCl + Cl (hydrogen chloride)    -1.254
CNC(=O)C(N)C(N)=O + ClCl (chlorine) -> CNC(=O)C(N)(Cl)C(N)=O + Cl (hydrogen chloride)  -1.202
CNC(=O)C(N)C(N)=O + O (water) -> CN (methylamine) + NC(=O)C(N)C(=O)O                   0.416